## Conformers of C#C[C@@]12[C@@H]3CCNC[C@@H]3C[C@@]1(O)NCN2C, calculated (gas phase, atoms numbered as in the SMILES, hydrogens last, machine-learned potential, ±0.004 eV)

conformer	shape	relative energy (eV)
1	C10-C11-O12-H29 -159°; hydrogen bond O12-H···N15 2.20 Å	0.000
2	C10-C11-O12-H29 -156°; hydrogen bond O12-H···N15 2.16 Å	0.005
3	C10-C11-O12-H29 -157°; hydrogen bond O12-H···N15 2.15 Å	0.074
4	C10-C11-O12-H29 51°	0.265